Electron affinities of radicals (calculated, gas phase, 298.15 K, ±1.9 kJ/mol)

| radical | anion | electron affinity (kJ/mol) |
| --- | --- | --- |
| [NH]Nc1cnco1 | [NH-]Nc1cnco1 | 79.1 |
| [NH]Nc1cncs1 | [NH-]Nc1cncs1 | 88.7 |
| [NH]Nc1cncnc1 | [NH-]Nc1cncnc1 | 94.7 |
| [NH]Nc1cnccn1 | [NH-]Nc1cnccn1 | 97.9 |
| N[N]c1cnco1 | N[N-]c1cnco1 | 114.6 |
| N[N]c1cncs1 | N[N-]c1cncs1 | 128.7 |
| N[N]c1cncn1CO | N[N-]c1cncn1CO | 133.9 |
| [NH]Nc1cncnc1S(=O)(=O)Nc1cccc(Sc2nnsn2)c1 | [NH-]Nc1cncnc1S(=O)(=O)Nc1cccc(Sc2nnsn2)c1 | 146.6 |
| [NH]Nc1cnncc1Br | [NH-]Nc1cnncc1Br | 147.1 |
| [NH]Nc1cnncn1 | [NH-]Nc1cnncn1 | 154.1 |
| N[N]c1cncnc1 | N[N-]c1cncnc1 | 156.0 |
| N[N]c1cnccn1 | N[N-]c1cnccn1 | 157.8 |
| N[N]c1cnncn1 | N[N-]c1cnncn1 | 218.7 |
| N[N]c1cnncc1Br | N[N-]c1cnncc1Br | 220.6 |
| N[N]c1cncnc1S(=O)(=O)Nc1cccc(Sc2nnsn2)c1 | N[N-]c1cncnc1S(=O)(=O)Nc1cccc(Sc2nnsn2)c1 | 256.7 |
| NNc1cncn1C[O] | NNc1cncn1C[O-] | 301.5 |
| NNc1cncnc1S(=O)(=O)[N]c1cccc(Sc2nnsn2)c1 | NNc1cncnc1S(=O)(=O)[N-]c1cccc(Sc2nnsn2)c1 | 369.3 |